Bond strengths, calculated (gas phase, 298.15 K, machine-learned potential, ±0.02 eV)

Nc1ccc2c(C=O)c[nH]c2c1

bond	radicals formed	bond dissociation enthalpy (eV)
C-H	Nc1ccc2c(C=O)[c][nH]c2c1 + [H]	5.183
C-H	Nc1c[c]c2c(C=O)c[nH]c2c1 + [H]	4.969
C-H	Nc1[c]c2[nH]cc(C=O)c2cc1 + [H]	4.965
C-H	Nc1[c]cc2c(C=O)c[nH]c2c1 + [H]	4.921
C-C	Nc1ccc2[c]c[nH]c2c1 + [CH]=O	4.733
C-N	[NH2] + O=Cc1c[nH]c2c[c]ccc12	4.497
C-H	Nc1ccc2c([C]=O)c[nH]c2c1 + [H]	3.903
N-H	[NH]c1ccc2c(C=O)c[nH]c2c1 + [H]	3.852
N-H	Nc1ccc2c(c1)[N]C=C2C=O + [H]	3.852

Nc1ccc2c(N)c[nH]c2c1

bond	radicals formed	bond dissociation enthalpy (eV)
C-H	Nc1[c]c2[nH]cc(N)c2cc1 + [H]	4.954
C-H	Nc1[c]cc2c(N)c[nH]c2c1 + [H]	4.927
C-H	Nc1c[c]c2c(N)c[nH]c2c1 + [H]	4.893
C-H	Nc1ccc2c(N)[c][nH]c2c1 + [H]	4.733
C-N	Nc1ccc2[c]c[nH]c2c1 + [NH2]	4.612
C-N	[NH2] + Nc1c[nH]c2c[c]ccc12	4.471
N-H	[NH]c1ccc2c(N)c[nH]c2c1 + [H]	3.765
N-H	[NH]c1c[nH]c2cc(N)ccc12 + [H]	3.563
N-H	NC1=C[N]c2cc(N)ccc21 + [H]	3.400

Nc1ccc2c(S)c[nH]c2c1

bond	radicals formed	bond dissociation enthalpy (eV)
C-H	Nc1ccc2c(S)[c][nH]c2c1 + [H]	5.049
C-H	Nc1[c]c2[nH]cc(S)c2cc1 + [H]	4.959
C-H	Nc1c[c]c2c(S)c[nH]c2c1 + [H]	4.938
C-H	Nc1[c]cc2c(S)c[nH]c2c1 + [H]	4.924
C-N	[NH2] + Sc1c[nH]c2c[c]ccc12	4.485
C-S	Nc1ccc2[c]c[nH]c2c1 + [SH]	4.143
N-H	[NH]c1ccc2c(S)c[nH]c2c1 + [H]	3.815
N-H	Nc1ccc2c(c1)[N]C=C2S + [H]	3.648
S-H	Nc1ccc2c([S])c[nH]c2c1 + [H]	3.211

Nc1ccc2c([N+](=O)[O-])c[nH]c2c1

bond	radicals formed	bond dissociation enthalpy (eV)
C-H	Nc1ccc2c([N+](=O)[O-])[c][nH]c2c1 + [H]	5.289
C-H	Nc1c[c]c2c([N+](=O)[O-])c[nH]c2c1 + [H]	4.988
C-H	Nc1[c]c2[nH]cc([N+](=O)[O-])c2cc1 + [H]	4.981
C-H	Nc1[c]cc2c([N+](=O)[O-])c[nH]c2c1 + [H]	4.931
C-N	[NH2] + O=[N+]([O-])c1c[nH]c2c[c]ccc12	4.518
N-H	[NH]c1ccc2c([N+](=O)[O-])c[nH]c2c1 + [H]	3.881
N-H	Nc1ccc2c(c1)[N]C=C2[N+](=O)[O-] + [H]	3.830
C-N	Nc1ccc2[c]c[nH]c2c1 + O=[N+][O-]	3.547